# Calculated bond dissociation enthalpy by substituent (gas phase, 298.15 K, from a machine-learned potential, ±2 kJ/mol)

substituent    molecule            product                     bond dissociation enthalpy (kJ/mol)
H              CNCC(C)=O           C[N]CC(C)=O + [H]           398
cyclopropyl    CC(=O)CNCC1CC1      CC(=O)C[N]CC1CC1 + [H]      401
formyl         CC(=O)CNCC=O        CC(=O)C[N]CC=O + [H]        406
acetamido      CC(=O)CNCNC(C)=O    CC(=O)C[N]CNC(C)=O + [H]    418
hydroxymethyl  CC(=O)CNCCO         CC(=O)C[N]CCO + [H]         406
amino          CC(=O)CNCN          CC(=O)C[N]CN + [H]          407
mercapto       CC(=O)CNCS          CC(=O)C[N]CS + [H]          411
benzyl         CC(=O)CNCCc1ccccc1  CC(=O)C[N]CCc1ccccc1 + [H]  404

substituent    molecule                product                         bond dissociation enthalpy (kJ/mol)
fluoromethyl   C#Cc1cccc(CCF)c1        C#Cc1cc[c]c(CCF)c1 + [H]        473
methoxymethyl  C#Cc1cccc(CCOC)c1       C#Cc1cc[c]c(CCOC)c1 + [H]       473
hydroxymethyl  C#Cc1cccc(CCO)c1        C#Cc1cc[c]c(CCO)c1 + [H]        472
carboxy        C#Cc1cccc(CC(=O)O)c1    C#Cc1cc[c]c(CC(=O)O)c1 + [H]    474
cyanomethyl    C#Cc1cccc(CCC#N)c1      C#Cc1cc[c]c(CCC#N)c1 + [H]      473
allyl          C#Cc1cccc(CCC=C)c1      C#Cc1cc[c]c(CCC=C)c1 + [H]      472
phenyl         C#Cc1cccc(Cc2ccccc2)c1  C#Cc1cc[c]c(Cc2ccccc2)c1 + [H]  472
propargyl      C#CCCc1cccc(C#C)c1      C#CCCc1[c]ccc(C#C)c1 + [H]      472

substituent    molecule                    product                          bond dissociation enthalpy (kJ/mol)
acetamido      C#CC(O)C(=O)OCNC(C)=O       C#CC(O)[C]=O + CC(=O)NC[O]       428
aminomethyl    C#CC(O)C(=O)OCCN            C#CC(O)[C]=O + NCC[O]            426
nitro          C#CC(O)C(=O)OC[N+](=O)[O-]  C#CC(O)[C]=O + [O]C[N+](=O)[O-]  413
carboxy        C#CC(O)C(=O)OCC(=O)O        C#CC(O)[C]=O + [O]CC(=O)O        426
benzyl         C#CC(O)C(=O)OCCc1ccccc1     C#CC(O)[C]=O + [O]CCc1ccccc1     427
methoxy        C#CC(O)C(=O)OCOC            C#CC(O)[C]=O + COC[O]            410
vinyl          C#CC(O)C(=O)OCC=C           C#CC(O)[C]=O + C=CC[O]           425
dimethylamino  C#CC(O)C(=O)OCN(C)C         C#CC(O)[C]=O + CN(C)C[O]         426